**Conformers, calculated (gas phase, atoms numbered as in the SMILES, hydrogens last, machine-learned potential, ±0.1 kcal/mol)**

C=C(C=O)/C=C/CF:

conformer: shape, energy above the lowest (kcal/mol)
1: C1-C2-C3-O4 -179°; C1-C2-C5-C6 -178°; C5-C6-C7-F8 -122°, 0.00
2: C1-C2-C3-O4 -8°; C1-C2-C5-C6 172°; C5-C6-C7-F8 0°, 2.43
3: C1-C2-C3-O4 -6°; C1-C2-C5-C6 33°; C5-C6-C7-F8 1°, 3.23

C=C(C=O)/C=C\CF:

1: C1-C2-C3-O4 177°; C1-C2-C5-C6 38°; C5-C6-C7-F8 -89°, 0.00
2: C1-C2-C3-O4 167°; C1-C2-C5-C6 142°; C5-C6-C7-F8 -31°, 1.87
3: C1-C2-C3-O4 8°; C1-C2-C5-C6 -37°; C5-C6-C7-F8 -144°, 2.70
4: C1-C2-C3-O4 -19°; C1-C2-C5-C6 149°; C5-C6-C7-F8 -136°, 3.78
5: C1-C2-C3-O4 7°; C1-C2-C5-C6 -40°; C5-C6-C7-F8 -21°, 5.90

C=C(C=O)/C=C\CO:

1: C1-C2-C3-O4 174°; C1-C2-C5-C6 137°; C5-C6-C7-O8 108°; C6-C7-O8-H16 -66°; hydrogen bond O8-H···O4 2.07 Å, 0.00
2: C1-C2-C3-O4 176°; C1-C2-C5-C6 33°; C5-C6-C7-O8 -83°; C6-C7-O8-H16 -54°, 1.38
3: C1-C2-C3-O4 -177°; C1-C2-C5-C6 -37°; C5-C6-C7-O8 -140°; C6-C7-O8-H16 61°, 1.55
4: C1-C2-C3-O4 177°; C1-C2-C5-C6 38°; C5-C6-C7-O8 -91°; C6-C7-O8-H16 -167°, 2.02
5: C1-C2-C3-O4 -178°; C1-C2-C5-C6 129°; C5-C6-C7-O8 2°; C6-C7-O8-H16 69°; hydrogen bond O8-H···O4 1.95 Å, 2.90

C=C(Cl)/C=C\Br:

1: C1-C2-C4-C5 -40°, 0.00
2: C1-C2-C4-C5 -179°, 1.33

C=C(Cl)/C=C/C(C)C:

1: C1-C2-C4-C5 180°; C4-C5-C6-C7 -120°, 0.00
2: C1-C2-C4-C5 178°; C4-C5-C6-C7 121°, 0.28
3: C1-C2-C4-C5 37°; C4-C5-C6-C7 -119°, 2.60

C=C(Cl)/C=C\C(C)C:

1: C1-C2-C4-C5 47°; C4-C5-C6-C7 -110°, 0.00
2: C1-C2-C4-C5 -168°; C4-C5-C6-C7 -101°, 0.82
3: C1-C2-C4-C5 -65°; C4-C5-C6-C7 -28°, 3.98
4: C1-C2-C4-C5 -81°; C4-C5-C6-C7 -119°, 4.53
5: C1-C2-C4-C5 103°; C4-C5-C6-C7 -24°, 4.67